# Geometry, calculated (isolated molecules, Å, at the energy minimum)

34
C13H19NO
C 0.6290 1.5863 -1.9408
C -1.4314 0.3729 -0.9204
C -0.3665 0.5312 2.2068
H 2.7870 -1.0798 -0.0724
H -0.8262 2.1103 -3.4331
H 2.5095 2.3395 -2.6403
H 1.2422 -1.2270 3.5767
C 1.2802 -1.3263 2.4918
C -0.0561 -0.9244 1.8760
H -0.8324 -1.5433 2.3330
C -1.4521 -1.0433 -0.3242
H 1.5366 -2.3597 2.2549
H 0.4128 3.3364 -3.1667
H 2.0845 -0.6845 2.1313
H -0.8855 3.1120 -1.9923
H 0.2230 -2.2900 0.2620
N -2.6010 -1.2175 0.5512
H -1.8425 1.1019 -0.2168
C 2.0208 1.5889 -2.0323
C -0.2098 2.5932 -2.6732
H -1.5033 -1.7606 -1.1507
C 2.7897 0.6357 -1.3683
H 0.3304 1.2032 1.7033
H -2.7844 -2.7123 1.7078
H 3.8657 0.6516 -1.4735
C 0.7998 -0.3394 -0.4602
H -2.0172 0.4375 -1.8386
H -1.3814 0.7961 1.9192
O -2.7641 -2.6359 0.7514
C -0.0817 -1.2467 0.3675
C 0.0378 0.6019 -1.1511
H -0.2702 0.6962 3.2805
C 2.1854 -0.3365 -0.5768
H -3.4284 -0.9675 0.0182
SMILES: Cc1cccc2c1C[C@H](NO)[C@@H]2C(C)C